## Isomers, computed (gas phase, 298.15 K, machine-learned potential, ±1.4 kJ/mol)

### C6H4N4OS2

isomer: relative enthalpy (kJ/mol)
- O=C(Cc1nncs1)c1cnsn1: 34.4
- O=C(Nc1nnsn1)c1cccs1: 0.0

### C15H28N2O2

- C1CCC(NC[C@H]2CCNCO[C@H]3OCCC[C@H]23)C1: 16.7
- C1CCC(NC[C@H]2CCNCO[C@@H]3OCCC[C@@H]23)C1: 7.2
- C1CCC(NC[C@H]2CCNCO[C@@H]3OCCC[C@H]23)C1: 6.6
- C1CCC(NC[C@H]2CCNCO[C@H]3OCCC[C@@H]23)C1: 0.0

### C3HF2NO

- Fc1cc(F)on1: 100.4
- Fc1coc(F)n1: 0.0